## Conformers of CS/C(C)=C/N (calculated, isolated molecules, atoms numbered as in the SMILES, hydrogens last, ±0.004 eV)

| conformer | shape | relative energy (eV) |
| --- | --- | --- |
| 1 | C1-S2-C3-C4 71°; C3-C5-N6-H14 -151° | 0.000 |
| 2 | C1-S2-C3-C4 -68°; C3-C5-N6-H14 157° | 0.010 |